Computed conformers (gas phase, atoms numbered as in the SMILES, hydrogens last, ±0.1 kcal/mol)

Cn1c(N)nnc1Oc1nnn(C#C[C@H]2C[C@@H]2C#N)n1

conformer: shape, ΔE (kcal/mol)
1: N2-C3-N4-H24 62°; N6-C7-O8-C9 98°; C7-O8-C9-N10 26°, 0.00
2: N2-C3-N4-H24 63°; N6-C7-O8-C9 102°; C7-O8-C9-N10 -173°, 0.18
3: N2-C3-N4-H24 -63°; N6-C7-O8-C9 16°; C7-O8-C9-N10 75°, 0.55
4: N2-C3-N4-H24 -62°; N6-C7-O8-C9 -105°; C7-O8-C9-N10 177°, 0.62
5: N2-C3-N4-H24 -62°; N6-C7-O8-C9 -102°; C7-O8-C9-N10 171°, 0.79

Cn1c(OC(F)(F)F)nc2cc(N)c(O)nc21

1: N2-C3-O4-C5 -179°; C3-O4-C5-F6 -62°; C11-C12-N13-H22 160°; C12-C14-O15-H24 180°, 0.00
2: N2-C3-O4-C5 -109°; C3-O4-C5-F6 172°; C11-C12-N13-H22 -31°; C12-C14-O15-H24 -179°, 0.85
3: N2-C3-O4-C5 -176°; C3-O4-C5-F6 60°; C11-C12-N13-H22 60°; C12-C14-O15-H24 0°, 2.37
4: N2-C3-O4-C5 180°; C3-O4-C5-F6 62°; C11-C12-N13-H22 -66°; C12-C14-O15-H24 2°, 2.61
5: N2-C3-O4-C5 109°; C3-O4-C5-F6 -173°; C11-C12-N13-H22 -58°; C12-C14-O15-H24 0°, 3.48

Cn1cc(Br)c(/C=C/C2CCCCCC2)c1

1: C4-C6-C7-C8 177°; C7-C8-C9-C10 -113°, 0.00
2: C4-C6-C7-C8 -167°; C7-C8-C9-C10 -124°, 0.34
3: C4-C6-C7-C8 176°; C7-C8-C9-C10 0°, 0.37
4: C4-C6-C7-C8 -4°; C7-C8-C9-C10 117°, 0.41
5: C4-C6-C7-C8 173°; C7-C8-C9-C10 -7°, 0.47

Cn1cc(C#N)c(CC[C@H](CCO)ONc2nnon2)c1

1: C4-C7-C8-C9 71°; C7-C8-C9-C10 -178°; C8-C9-C10-C11 67°; C9-C10-C11-C12 178°; C10-C11-C12-O13 73°; hydrogen bond N15-H···O13 2.02 Å, 0.00
2: C4-C7-C8-C9 -68°; C7-C8-C9-C10 180°; C8-C9-C10-C11 -175°; C9-C10-C11-C12 -165°; C10-C11-C12-O13 -46°; hydrogen bond N15-H···O13 2.27 Å, 0.01
3: C4-C7-C8-C9 -72°; C7-C8-C9-C10 -179°; C8-C9-C10-C11 -60°; C9-C10-C11-C12 -50°; C10-C11-C12-O13 -175°, 1.24
4: C4-C7-C8-C9 166°; C7-C8-C9-C10 -80°; C8-C9-C10-C11 -179°; C9-C10-C11-C12 165°; C10-C11-C12-O13 -65°, 1.86
5: C4-C7-C8-C9 -65°; C7-C8-C9-C10 -50°; C8-C9-C10-C11 -155°; C9-C10-C11-C12 87°; C10-C11-C12-O13 -61°, 2.13

Cn1cc(C=O)c2c(Cl)c(C(C)(C)C)nnc21

1: C3-C4-C5-O6 0°; C8-C10-C11-C12 -180°, 0.00
2: C3-C4-C5-O6 179°; C8-C10-C11-C12 61°, 2.62

Cn1cc(CC[C@H]2CCCSC2)c(O)n1

1: C3-C4-C5-C6 -87°; C4-C5-C6-C7 -61°; C5-C6-C7-C8 172°; C4-C13-O14-H33 -178°; C6 on C7 equatorial, 0.00
2: C3-C4-C5-C6 -78°; C4-C5-C6-C7 -58°; C5-C6-C7-C8 173°; C4-C13-O14-H33 -177°; C6 on C7 equatorial, 0.04
3: C3-C4-C5-C6 -107°; C4-C5-C6-C7 59°; C5-C6-C7-C8 64°; C4-C13-O14-H33 178°; C6 on C7 equatorial, 0.35
4: C3-C4-C5-C6 107°; C4-C5-C6-C7 -179°; C5-C6-C7-C8 170°; C4-C13-O14-H33 -179°; C6 on C7 equatorial, 0.80
5: C3-C4-C5-C6 -102°; C4-C5-C6-C7 60°; C5-C6-C7-C8 145°; C4-C13-O14-H33 179°; C6 on C7 equatorial, 1.00